## Bond strengths, computed (isolated molecules, 298.15 K, ±0.4 kcal/mol)

### CC(=CCl)N(C)C

| bond | radicals formed | bond dissociation enthalpy (kcal/mol) |
| --- | --- | --- |
| C-C | methyl radical, [CH3] + CN(C)[C]=CCl | 93.4 |
| C-Cl | [CH]=C(C)N(C)C + chlorine atom, [Cl] | 94.9 |
| C-N | C[C]=CCl + C[N]C | 90.6 |
| C-N | C[N]C(C)=CCl + methyl radical, [CH3] | 65.9 |
| C-H | [CH2]C(=CCl)N(C)C + hydrogen atom, [H] | 89.5 |
| C-H | CC(=[C]Cl)N(C)C + hydrogen atom, [H] | 109.4 |
| C-H | [CH2]N(C)C(C)=CCl + hydrogen atom, [H] | 90.7 |

### CNCCl

| bond | radicals formed | bond dissociation enthalpy (kcal/mol) |
| --- | --- | --- |
| C-N | methyl radical, [CH3] + [NH]CCl | 86.0 |
| C-N | C[NH] + [CH2]Cl | 86.5 |
| C-Cl | [CH2]NC + chlorine atom, [Cl] | 82.0 |
| C-H | [CH2]NCCl + hydrogen atom, [H] | 94.8 |
| N-H | C[N]CCl + hydrogen atom, [H] | 99.3 |
| C-H | CN[CH]Cl + hydrogen atom, [H] | 96.5 |

### OCCc1cc2cccnc2cn1

| bond | radicals formed | bond dissociation enthalpy (kcal/mol) |
| --- | --- | --- |
| C-O | hydroxyl radical, [OH] + [CH2]Cc1cc2cccnc2cn1 | 97.0 |
| C-C | [CH2]O + [CH2]c1cc2cccnc2cn1 | 77.3 |
| C-C | [CH2]CO + [c]1cc2cccnc2cn1 | 103.9 |
| O-H | [O]CCc1cc2cccnc2cn1 + hydrogen atom, [H] | 106.9 |
| C-H | O[CH]Cc1cc2cccnc2cn1 + hydrogen atom, [H] | 93.7 |
| C-H | OC[CH]c1cc2cccnc2cn1 + hydrogen atom, [H] | 88.9 |
| C-H | OCCc1[c]c2cccnc2cn1 + hydrogen atom, [H] | 113.1 |
| C-H | OCCc1cc2[c]ccnc2cn1 + hydrogen atom, [H] | 112.8 |
| C-H | OCCc1cc2c[c]cnc2cn1 + hydrogen atom, [H] | 113.4 |
| C-H | OCCc1cc2cc[c]nc2cn1 + hydrogen atom, [H] | 106.9 |
| C-H | OCCc1cc2cccnc2[c]n1 + hydrogen atom, [H] | 108.3 |

### COCCC(=O)C[SiH3]

| bond | radicals formed | bond dissociation enthalpy (kcal/mol) |
| --- | --- | --- |
| C-O | methyl radical, [CH3] + [O]CCC(=O)C[SiH3] | 84.9 |
| C-O | methoxy radical, C[O] + [CH2]CC(=O)C[SiH3] | 86.3 |
| C-C | [CH2]OC + [CH2]C(=O)C[SiH3] | 82.0 |
| C-C | [CH2]COC + O=[C]C[SiH3] | 85.0 |
| C-C | COCC[C]=O + [CH2][SiH3] | 84.0 |
| C-Si | [CH2]C(=O)CCOC + [SiH3] | 82.7 |
| C-H | [CH2]OCCC(=O)C[SiH3] + hydrogen atom, [H] | 96.7 |
| C-H | CO[CH]CC(=O)C[SiH3] + hydrogen atom, [H] | 95.3 |
| C-H | COC[CH]C(=O)C[SiH3] + hydrogen atom, [H] | 93.7 |
| C-H | COCCC(=O)[CH][SiH3] + hydrogen atom, [H] | 95.1 |
| Si-H | COCCC(=O)C[SiH2] + hydrogen atom, [H] | 92.4 |